Computed bond dissociation enthalpies of NCC(=O)C1CCCC1 (isolated molecules, 298.15 K, ±2 kJ/mol)

| bond | radicals formed | bond dissociation enthalpy (kJ/mol) |
| --- | --- | --- |
| C-H | N[CH]C(=O)C1CCCC1 + [H] | 320 |
| C-C | [CH2]N + O=[C]C1CCCC1 | 323 |
| C-C | NC[C]=O + [CH]1CCCC1 | 337 |
| C-N | [NH2] + [CH2]C(=O)C1CCCC1 | 338 |
| C-H | NCC(=O)[C]1CCCC1 + [H] | 363 |
| C-H | NCC(=O)C1[CH]CCC1 + [H] | 403 |
| C-H | NCC(=O)C1C[CH]CC1 + [H] | 407 |
| N-H | [NH]CC(=O)C1CCCC1 + [H] | 419 |